## Isomers, computed (gas phase, 298.15 K)

### C14H13ClO (±3 kJ/mol)

isomer: ΔH relative to the lowest isomer listed (kJ/mol)
ClC[C@H](Oc1ccccc1)c1ccccc1: 0
Clc1ccc(/C=C/C=C/C=C/[C@H]2CO2)cc1: 208
C#CC/C=C/[C@H](OC=C)c1ccc(Cl)cc1: 292

### C6H11NO3 (±0.8 kJ/mol)

COC[C@H](C[C@H]1CO1)N=O: 0
COC[C@H](C[C@@H]1CO1)N=O: 4

### C9H10F3NO (±1 kJ/mol)

C=C[C@H](CC#N)OC/C=C/C(F)(F)F: 0
C=C[C@H](CC#N)OC/C=C\C(F)(F)F: 9

### C5H6N2O3S (±0.9 kJ/mol)

C[S@](=O)/C=N\OC(=O)CC#N: 0
C[S@](=O)/C=N/OC(=O)CC#N: 4